**Electron affinities of radicals, calculated (gas phase, 298.15 K, ±2 kJ/mol)**

radical,anion,electron affinity (kJ/mol)
C=C[C](O)C(=O)OCS(C)(=O)=O,C=C[C-](O)C(=O)OCS(C)(=O)=O,208
C=CC([O])C(=O)OCS(C)(=O)=O,C=CC([O-])C(=O)OCS(C)(=O)=O,292
C=CC(O)C(=O)O[CH]S(C)(=O)=O,C=CC(O)C(=O)O[CH-]S(C)(=O)=O,243
[CH2]S(=O)(=O)COC(=O)C(O)C=C,C=CC(O)C(=O)OCS([CH2-])(=O)=O,264
CN=C(Cc1ccc([NH])cc1)C1CC1,CN=C(Cc1ccc([NH-])cc1)C1CC1,169
[CH2]C(=O)CCCCBr,[CH2-]C(=O)CCCCBr,208
CC(=O)[CH]CCCBr,CC(=O)[CH-]CCCBr,202
COC1CCCCC1[S],COC1CCCCC1[S-],216